**Calculated electron affinities of radicals (gas phase, 298.15 K, from a machine-learned potential, ±0.5 kcal/mol)**

radical	anion	electron affinity (kcal/mol)
CN(C)[CH]C#N	CN(C)[CH-]C#N	22.3
C=C[C](OC(C)=N)C(=O)OC	C=C[C-](OC(C)=N)C(=O)OC	45.6
Clc1ccc(C2=CC=C[N]2)cc1	Clc1ccc(-c2ccc[n-]2)cc1	57.1